**Electron affinities of radicals (calculated, gas phase, 298.15 K, ±0.02 eV)**

{"radical": "COCOC(=O)[CH]Cc1ccccc1", "anion": "COCOC(=O)[CH-]Cc1ccccc1", "electron_affinity_ev": 2.001}
{"radical": "COCOC(=O)[CH]F", "anion": "COCOC(=O)[CH-]F", "electron_affinity_ev": 1.904}
{"radical": "COCOC(=O)[CH]N(C)C", "anion": "COCOC(=O)[CH-]N(C)C", "electron_affinity_ev": 1.277}
{"radical": "COCOC(=O)[CH]NC(C)=O", "anion": "COCOC(=O)[CH-]NC(C)=O", "electron_affinity_ev": 1.878}
{"radical": "COCOC(=O)C[N]C(C)=O", "anion": "COCOC(=O)C[N-]C(C)=O", "electron_affinity_ev": 2.944}
{"radical": "[CH2]C(=O)NCC(=O)OCOC", "anion": "[CH2-]C(=O)NCC(=O)OCOC", "electron_affinity_ev": 1.934}
{"radical": "COCOC(=O)[CH]O", "anion": "COCOC(=O)[CH-]O", "electron_affinity_ev": 1.455}
{"radical": "COCOC(=O)C[O]", "anion": "COCOC(=O)C[O-]", "electron_affinity_ev": 2.492}
{"radical": "COCOC(=O)[CH]OC(C)=O", "anion": "COCOC(=O)[CH-]OC(C)=O", "electron_affinity_ev": 2.141}
{"radical": "[CH2]C(=O)OCC(=O)OCOC", "anion": "[CH2-]C(=O)OCC(=O)OCOC", "electron_affinity_ev": 2.169}